Electron affinities of radicals (computed, gas phase, 298.15 K, machine-learned potential, ±0.5 kcal/mol):

radical	anion	electron affinity (kcal/mol)
CCC[SiH2][CH]C(C)=O	CCC[SiH2][CH-]C(C)=O	54.3